# Tautomeric equilibria, calculated (isolated molecules, 298.15 K, from a machine-learned potential, ±0.7 kcal/mol)

| tautomer A | tautomer B | ΔH (A to B) (kcal/mol) | ΔG (A to B) (kcal/mol) | B at equilibrium (%) |
| --- | --- | --- | --- | --- |
| COC(O)=CCC#N | COC(=O)CCC#N | -24.9 | -25.3 | >99 |
| C#Cc1cccc(C(=O)NC=[N+]([O-])O)c1 | C#Cc1cccc(C(=O)NC[N+](=O)[O-])c1 | -9.8 | -9.4 | >99 |
| C#Cc1cccc(C(O)=NC=[N+]([O-])O)c1 | C#Cc1cccc(C(=O)NC[N+](=O)[O-])c1 | -15.9 | -16.5 | >99 |
| C#Cc1cccc(C(O)=NC[N+](=O)[O-])c1 | C#Cc1cccc(C(=O)NC[N+](=O)[O-])c1 | -12.6 | -13.3 | >99 |